**Tautomeric equilibria, computed (isolated molecules, 298.15 K, from a machine-learned potential, ±0.5 kcal/mol)**

tautomer A: tautomer B, ΔH (A to B) (kcal/mol), ΔG (A to B) (kcal/mol)
COC(O)=C1CCCC(OC)O1: COC(=O)C1CCCC(OC)O1, -24.9, -24.4
COC(O)=C1CCCC(S(C)(=O)=O)O1: COC(=O)C1CCCC(S(C)(=O)=O)O1, -27.7, -27.4
COC(O)=C1CCCC(SC)O1: COC(=O)C1CCCC(SC)O1, -24.4, -24.1
COC1CCCC(=C(O)O)O1: COC1CCCC(C(=O)O)O1, -24.9, -24.0
COC1CCCC(=C(C)O)O1: COC1CCCC(C(C)=O)O1, -12.6, -11.8
C=C(O)C1CCCC(OC)O1: COC1CCCC(C(C)=O)O1, -10.5, -11.1
COC1CCCC(=CO)O1: COC1CCCC(C=O)O1, -6.1, -6.4
C=C(O)NC1CCCC(OC)O1: COC1CCCC(NC(C)=O)O1, -22.5, -24.2
COC1CCCC(N=C(C)O)O1: COC1CCCC(NC(C)=O)O1, -9.1, -10.5
C=C(O)OC1CCCC(OC)O1: COC1CCCC(OC(C)=O)O1, -24.0, -25.3